Bond strengths, computed (isolated molecules, 298.15 K, ±2 kJ/mol)

CN(C)C(=S)CCN:

bond	radicals formed	bond dissociation enthalpy (kJ/mol)
C-C	[CH2]C(=S)N(C)C + [CH2]N	311.7
C-N	[CH3] + C[N]C(=S)CCN	322.6
C-C	CN(C)[C]=S + [CH2]CN	344.8
C-N	[CH2]CC(=S)N(C)C + [NH2]	363.9
C-H	CN(C)C(=S)[CH]CN + [H]	379.8
C-H	CN(C)C(=S)C[CH]N + [H]	380.3
C-N	C[N]C + NCC[C]=S	382.4
C-H	[CH2]N(C)C(=S)CCN + [H]	382.8
N-H	CN(C)C(=S)CC[NH] + [H]	419.6

OCc1cccc(Cl)n1:

bond	radicals formed	bond dissociation enthalpy (kJ/mol)
C-H	O[CH]c1cccc(Cl)n1 + [H]	330.1
C-O	[OH] + [CH2]c1cccc(Cl)n1	350.6
C-Cl	OCc1ccc[c]n1 + [Cl]	391.3
C-C	[CH2]O + Clc1ccc[c]n1	411.5
O-H	[O]Cc1cccc(Cl)n1 + [H]	443.8
C-H	OCc1c[c]cc(Cl)n1 + [H]	471.8
C-H	OCc1[c]ccc(Cl)n1 + [H]	478.4
C-H	OCc1cc[c]c(Cl)n1 + [H]	482.8

COC(=O)CN=C(CC(F)F)OC:

bond	radicals formed	bond dissociation enthalpy (kJ/mol)
C-O	COC(=O)CN=C([O])CC(F)F + [CH3]	307.8
C-N	[CH2]C(=O)OC + COC(=[N])CC(F)F	321.7
C-C	CO[C]=O + [CH2]N=C(CC(F)F)OC	346.1
C-H	COC(=O)[CH]N=C(CC(F)F)OC + [H]	354.2
C-O	[CH3] + COC(CC(F)F)=NCC([O])=O	370.7
C-C	[CH2]C(=NCC(=O)OC)OC + F[CH]F	374.1
C-H	COC(=O)CN=C([CH]C(F)F)OC + [H]	405.5
C-C	CO[C]=NCC(=O)OC + [CH2]C(F)F	405.5
C-O	COC(=O)CN=[C]CC(F)F + C[O]	410.8
C-H	[CH2]OC(CC(F)F)=NCC(=O)OC + [H]	417.0
C-H	[CH2]OC(=O)CN=C(CC(F)F)OC + [H]	417.4
C-O	C[O] + COC(CC(F)F)=NC[C]=O	419.2
C-H	COC(=O)CN=C(C[C](F)F)OC + [H]	429.2
C-F	COC(=O)CN=C(C[CH]F)OC + [F]	507.9

N=CC=CC(N)=O:

bond	radicals formed	bond dissociation enthalpy (kJ/mol)
N-H	[N]=CC=CC(N)=O + [H]	381.7
C-H	N=[C]C=CC(N)=O + [H]	386.6
C-N	N=CC=C[C]=O + [NH2]	411.4
C-C	[CH]=CC=N + N[C]=O	414.0
C-C	[CH]=N + [CH]=CC(N)=O	428.9
C-H	N=C[C]=CC(N)=O + [H]	441.5
C-H	N=CC=[C]C(N)=O + [H]	460.0
N-H	[NH]C(=O)C=CC=N + [H]	470.1